# Reaction thermochemistry, calculated (gas phase, 298.15 K, machine-learned potential, ±0.03 eV)

reaction: heat of reaction (eV)
CCc1ncc(N)cn1 + O[N+](=O)[O-] (nitric acid) → CCc1ncc(N)c([N+](=O)[O-])n1 + O (water): -1.295
CCc1ncc(N)cn1 + C (methane) → CC (ethane) + Cc1ncc(N)cn1: 0.112
CCc1ncc(N)cn1 + ClCl (chlorine) → CC(Cl)c1ncc(N)cn1 + Cl (hydrogen chloride): -1.279
CCc1ncc(N)cn1 + ClCl (chlorine) → CCc1ncc(N)c(Cl)n1 + Cl (hydrogen chloride): -1.418
C[SiH2]Cc1ccccc1 + ClCl (chlorine) → C[SiH2]Cc1ccccc1Cl + Cl (hydrogen chloride): -1.309
C[SiH2]Cc1ccccc1 + ClCl (chlorine) → C[SiH2]C(Cl)c1ccccc1 + Cl (hydrogen chloride): -1.166
C[SiH2]Cc1ccccc1 + O[N+](=O)[O-] (nitric acid) → C[SiH2]Cc1ccccc1[N+](=O)[O-] + O (water): -1.245
C[SiH2]Cc1ccccc1 + ClCl (chlorine) → C[SiH2]Cc1ccc(Cl)cc1 + Cl (hydrogen chloride): -1.277
CC(=O)OCC(C)CC(C)C + ClCl (chlorine) → CC(=O)OC(Cl)C(C)CC(C)C + Cl (hydrogen chloride): -1.345
CC(=O)OCC(C)CC(C)C + C (methane) → CC (ethane) + CC(=O)OCCCC(C)C: 0.180
CC(=O)OCC(C)CC(C)C + O (water) → CC(=O)O (acetic acid) + CC(C)CC(C)CO: 0.204
CC(=O)OCC(C)CC(C)C + ClCl (chlorine) → CC(=O)OCC(CCl)CC(C)C + Cl (hydrogen chloride): -1.273
O=C(O)CC1C=CC(C2CO2)C=C1 + C (methane) → CC(=O)O (acetic acid) + CC1C=CC(C2CO2)C=C1: 0.107
O=C(O)CC1C=CC(C2CO2)C=C1 + CN (methylamine) → CNC(=O)CC1C=CC(C2CO2)C=C1 + O (water): -0.287
O=C(O)CC1C=CC(C2CO2)C=C1 + Cl (hydrogen chloride) → O=C(O)CC1C=CC(C2CO2)C(Cl)C1: -0.622
O=C(O)CC1C=CC(C2CO2)C=C1 → CC1C=CC(C2CO2)C=C1 + O=C=O (carbon dioxide): -0.287
O=C=CC=CCCO + O (water) → O=C=CCC(O)CCO: -0.350
O=C=CC=CCCO → C=CC=CC=C=O + O (water): 0.211
O=C=CC=CCCO + C (methane) → C=CC=C=O + CCCO (1-propanol): 0.257
O=C=CC=CCCO + C=C (ethylene) → O=C1C=CC(CCO)CC1: -2.007
COc1cnc(CN)cn1 + ClCl (chlorine) → COc1cnc(C(N)Cl)cn1 + Cl (hydrogen chloride): -1.517
COc1cnc(CN)cn1 + O[N+](=O)[O-] (nitric acid) → COc1cnc(CN)c([N+](=O)[O-])n1 + O (water): -1.166
COc1cnc(CN)cn1 + ClCl (chlorine) → COc1cnc(CN)c(Cl)n1 + Cl (hydrogen chloride): -1.317